**Bonds broken and formed, computed (isolated molecules, 298.15 K, bond dissociation enthalpies in kJ/mol, ±2 kJ/mol)**

NC(=O)c1ccc(Cl)s1 + OO (hydrogen peroxide) → NC(=O)O + Oc1ccc(Cl)s1
Broken: C-C in NC(=O)c1ccc(Cl)s1 442.0, O-O in OO (hydrogen peroxide) 209.5
Formed: C-O in NC(=O)O 457.1, C-O in Oc1ccc(Cl)s1 461.6
ΔH = 651.5 - 918.7 = -267.2 kJ/mol

FC(F)(F)COc1cccc(S)c1 + O (water) → Oc1cccc(S)c1 + OCC(F)(F)F
Broken: C-O in FC(F)(F)COc1cccc(S)c1 424.9, O-H in O (water) 496.4
Formed: C-O in Oc1cccc(S)c1 466.3, O-H in OCC(F)(F)F 449.6
ΔH = 921.3 - 915.9 = 5.4 kJ/mol